Conformers (calculated, isolated molecules, atoms numbered as in the SMILES, hydrogens last, from a machine-learned potential, ±0.1 kcal/mol)

**C[C@@H]1CNCN[C@H]1S(N)(=O)=O**

conformer: shape, ΔE (kcal/mol)
1: N6-C7-S8-N9 -56°; C7-S8-N9-H23 -78°; C1 on C2 equatorial; S8 on C7 equatorial, 0.00
2: N6-C7-S8-N9 -55°; C7-S8-N9-H23 -76°; C1 on C2 equatorial; S8 on C7 equatorial, 0.68
3: N6-C7-S8-N9 -62°; C7-S8-N9-H23 86°; C1 on C2 equatorial; S8 on C7 equatorial, 1.61
4: N6-C7-S8-N9 70°; C7-S8-N9-H23 141°; C1 on C2 equatorial; S8 on C7 equatorial, 3.63

**C[C@@H]1CNC[C@@H](Oc2nccc3nccnc23)C1**

1: C5-C6-O7-C8 -162°; C6-O7-C8-N9 4°; C1 on C2 equatorial; O7 on C6 axial, 0.00
2: C5-C6-O7-C8 -82°; C6-O7-C8-N9 -1°; C1 on C2 equatorial; O7 on C6 axial, 0.23
3: C5-C6-O7-C8 -158°; C6-O7-C8-N9 1°; C1 on C2 axial; O7 on C6 equatorial, 1.94
4: C5-C6-O7-C8 -82°; C6-O7-C8-N9 -1°; C1 on C2 axial; O7 on C6 equatorial, 2.01

**CC(C)(c1nn[nH]c1S(=O)(=O)c1ccccc1)S(N)(=O)=O**

1: C1-C2-C4-N5 180°; N7-C8-S9-O10 -1°; C8-S9-C12-C13 -138°; C1-C2-S18-N19 166°; C2-S18-N19-H34 -152°, 0.00
2: C1-C2-C4-N5 -179°; N7-C8-S9-O10 128°; C8-S9-C12-C13 48°; C1-C2-S18-N19 166°; C2-S18-N19-H34 -151°, 0.02
3: C1-C2-C4-N5 82°; N7-C8-S9-O10 2°; C8-S9-C12-C13 -126°; C1-C2-S18-N19 173°; C2-S18-N19-H34 -104°; hydrogen bond N19-H···O11 1.98 Å, 0.42
4: C1-C2-C4-N5 136°; N7-C8-S9-O10 -15°; C8-S9-C12-C13 -65°; C1-C2-S18-N19 180°; C2-S18-N19-H34 -116°, 0.81
5: C1-C2-C4-N5 -145°; N7-C8-S9-O10 128°; C8-S9-C12-C13 62°; C1-C2-S18-N19 -174°; C2-S18-N19-H34 -83°; hydrogen bond N19-H···N5 2.29 Å, 1.33

**CC(C)(C)/C=C/CBr**

1: C1-C2-C5-C6 2°; C5-C6-C7-Br8 115°, 0.00
2: C1-C2-C5-C6 0°; C5-C6-C7-Br8 0°, 1.56